Calculated conformers (gas phase, atoms numbered as in the SMILES, hydrogens last, ±0.004 eV):

**CS[C@@H]1CCCC[C@@H]2CCOC[C@H]2C1**

conformer: shape, energy above the lowest (eV)
1: C1-S2-C3-C4 -166°; C7 on C8 equatorial; C14 on C13 equatorial, 0.000
2: C1-S2-C3-C4 -65°; C7 on C8 equatorial; C14 on C13 equatorial, 0.024
3: C1-S2-C3-C4 -166°; C7 on C8 equatorial; C14 on C13 equatorial, 0.063
4: C1-S2-C3-C4 58°; C7 on C8 equatorial; C14 on C13 equatorial, 0.063
5: C1-S2-C3-C4 63°; C7 on C8 equatorial; C14 on C13 equatorial, 0.081

**CS[C@@H]1CCCC[C@H]2CCOC[C@@H]2C1**

1: C1-S2-C3-C4 -165°; C7 on C8 equatorial; C14 on C13 equatorial, 0.000
2: C1-S2-C3-C4 -60°; C7 on C8 equatorial; C14 on C13 equatorial, 0.022
3: C1-S2-C3-C4 69°; C7 on C8 equatorial; C14 on C13 equatorial, 0.039
4: C1-S2-C3-C4 -172°, 0.300